Conformers, calculated (isolated molecules, atoms numbered as in the SMILES, hydrogens last, ±0.4 kJ/mol)

**C#C[C@@H]1CCO[C@@](NN)(S(N)(=O)=O)C[C@@]1(C#CC(C)C)[N+](=O)[O-]**

| conformer | shape | ΔE (kJ/mol) |
| --- | --- | --- |
| 1 | O6-C7-N8-N9 53°; C7-N8-N9-H31 36°; O6-C7-S10-N11 45°; C7-S10-N11-H33 62°; C14-C15-N21-O22 158°; hydrogen bond N9-H···O13 1.97 Å; hydrogen bond N11-H···O23 2.03 Å | 0.0 |
| 2 | O6-C7-N8-N9 53°; C7-N8-N9-H31 36°; O6-C7-S10-N11 43°; C7-S10-N11-H33 63°; C14-C15-N21-O22 -27°; hydrogen bond N9-H···O13 1.96 Å; hydrogen bond N11-H···O22 2.02 Å | 0.1 |
| 3 | O6-C7-N8-N9 -176°; C7-N8-N9-H31 -33°; O6-C7-S10-N11 178°; C7-S10-N11-H33 -97°; C14-C15-N21-O22 148°; hydrogen bond N11-H···O23 2.16 Å | 16.7 |
| 4 | O6-C7-N8-N9 -180°; C7-N8-N9-H31 -36°; O6-C7-S10-N11 -58°; C7-S10-N11-H33 -131°; C14-C15-N21-O22 143°; hydrogen bond N9-H···O13 2.15 Å | 19.3 |
| 5 | O6-C7-N8-N9 52°; C7-N8-N9-H31 92°; O6-C7-S10-N11 -45°; C7-S10-N11-H33 92°; C14-C15-N21-O22 68° | 24.3 |

**C#C[C@@H]1CCO[C@](NN)(S(N)(=O)=O)C[C@@]1(C#CC(C)C)[N+](=O)[O-]**

| conformer | shape | ΔE (kJ/mol) |
| --- | --- | --- |
| 1 | O6-C7-N8-N9 -71°; C7-N8-N9-H31 146°; O6-C7-S10-N11 41°; C7-S10-N11-H33 49°; C14-C15-N21-O22 -129°; hydrogen bond N8-H···O23 2.12 Å | 0.0 |
| 2 | O6-C7-N8-N9 -32°; C7-N8-N9-H31 -76°; O6-C7-S10-N11 176°; C7-S10-N11-H33 -81°; C14-C15-N21-O22 153°; hydrogen bond N8-H···O23 2.07 Å; hydrogen bond N9-H···O12 2.27 Å | 4.1 |
| 3 | O6-C7-N8-N9 -160°; C7-N8-N9-H31 -137°; O6-C7-S10-N11 -169°; C7-S10-N11-H33 -49°; C14-C15-N21-O22 133° | 4.6 |
| 4 | O6-C7-N8-N9 -42°; C7-N8-N9-H31 85°; O6-C7-S10-N11 57°; C7-S10-N11-H33 -105°; C14-C15-N21-O22 134° | 14.8 |
| 5 | O6-C7-N8-N9 -178°; C7-N8-N9-H31 29°; O6-C7-S10-N11 176°; C7-S10-N11-H33 113°; C14-C15-N21-O22 126°; hydrogen bond N9-H···O23 2.17 Å | 19.9 |

**C#C[C@@H]1CCO[C@](NN)(S(N)(=O)=O)C[C@]1(C#CC(C)C)[N+](=O)[O-]**

| conformer | shape | ΔE (kJ/mol) |
| --- | --- | --- |
| 1 | O6-C7-N8-N9 179°; C7-N8-N9-H31 36°; O6-C7-S10-N11 58°; C7-S10-N11-H33 -105°; C14-C15-N21-O22 10°; hydrogen bond N9-H···O13 2.20 Å | 0.0 |
| 2 | O6-C7-N8-N9 176°; C7-N8-N9-H31 -153°; O6-C7-S10-N11 54°; C7-S10-N11-H33 -94°; C14-C15-N21-O22 2° | 5.5 |
| 3 | O6-C7-N8-N9 -170°; C7-N8-N9-H31 -148°; O6-C7-S10-N11 -43°; C7-S10-N11-H33 -137°; C14-C15-N21-O22 -176° | 9.6 |
| 4 | O6-C7-N8-N9 -49°; C7-N8-N9-H31 78°; O6-C7-S10-N11 -58°; C7-S10-N11-H33 108°; C14-C15-N21-O22 128°; hydrogen bond N9-H···O12 2.12 Å | 12.8 |
| 5 | O6-C7-N8-N9 151°; C7-N8-N9-H31 136°; O6-C7-S10-N11 -70°; C7-S10-N11-H33 -115°; C14-C15-N21-O22 179° | 22.1 |